## Heats of reaction (computed, isolated molecules, 298.15 K, machine-learned potential, ±0.5 kcal/mol)

reaction: type, ΔH (kcal/mol)
O=CCSCBr + C = CC=O + CSCBr: exchange of groups with methane, 2.0
O=CCSCBr + N = NCSCC=O + Br: exchange of bromine for amino, 1.5
O=CCSCBr + CO = COC(O)CSCBr: addition of methanol to the carbonyl group, -12.9
O=CCSCBr + C#N = N#CC(O)CSCBr: addition of hydrogen cyanide to the carbonyl group, -13.9
O=CCSCBr + CN = CN=CCSCBr + O: imine formation with methylamine, -6.1
O=CCSCBr + C = C=O + CCSCBr: exchange of groups with methane, 9.7
O=CCSCBr + Cl = O=CCSCCl + Br: exchange of bromine for chlorine, 2.4
O=CCSCBr + ClCl = O=CCSC(Cl)Br + Cl: chlorination of a saturated carbon, -23.2
O=CCSCC1CC1 + CO = COC(O)CSCC1CC1: addition of methanol to the carbonyl group, -10.3
O=CCSCC1CC1 + [H][H] = OCCSCC1CC1: hydrogenation of the C=O bond, -17.3
O=CCSCC1CC1 + C = CC1CC1 + CSCC=O: exchange of groups with methane, 4.6
O=CCSCC1CC1 + ClCl = O=CCSCC1CC1Cl + Cl: chlorination of a saturated carbon, -27.2
O=CCSCC1CC1 + OO = O=C(O)CSCC1CC1 + O: oxidation of the C(=O)-H group with hydrogen peroxide, -87.0
O=CCSCC1CC1 + CN = CN=CCSCC1CC1 + O: imine formation with methylamine, -4.6
O=CCSCC1CC1 + NO = ON=CCSCC1CC1 + O: oxime formation, -11.8
O=CCSCC1CC1 + C = C=O + CCSCC1CC1: exchange of groups with methane, 11.8
O=CCSCC=O + CN = CN=CCSCC=O + O: imine formation with methylamine, -4.5
O=CCSCC=O + C#N = N#CC(O)CSCC=O: addition of hydrogen cyanide to the carbonyl group, -15.0
O=CCSCC=O + O = O=CCSCC(O)O: hydration of the carbonyl group, -9.1
O=CCSCC=O + CO = COC(O)CSCC=O: addition of methanol to the carbonyl group, -14.9
O=CCSCC=O + OO = O=CCS(=O)CC=O + O: oxidation of the sulfur atom with hydrogen peroxide, -48.4
O=CCSCC=O + [H][H] = O=CCSCCO: hydrogenation of the C=O bond, -19.6
O=CCSCC=O + NO = O=CCSCC=NO + O: oxime formation, -13.1
O=CCSCC=O + ClCl = O=CCSC(Cl)C=O + Cl: chlorination of a saturated carbon, -25.7
O=CCSCCCl + CN = CN=CCSCCCl + O: imine formation with methylamine, -6.5
O=CCSCCCl + O = O=CCSCCO + Cl: exchange of chlorine for hydroxyl, 4.2
O=CCSCCCl + C = CC=O + CSCCCl: exchange of groups with methane, 2.4
O=CCSCCCl + OO = O=CCS(=O)CCCl + O: oxidation of the sulfur atom with hydrogen peroxide, -49.0
O=CCSCCCl + [H][H] = OCCSCCCl: hydrogenation of the C=O bond, -18.4
O=CCSCCCl + CO = COC(O)CSCCCl: addition of methanol to the carbonyl group, -12.8
O=CCSCCCl + C = CCSCC=O + CCl: exchange of groups with methane, 3.6
O=CCSCCCl = C=CSCC=O + Cl: loss of hydrogen chloride, 14.5
O=CCSCCl + C = CC=O + CSCCl: exchange of groups with methane, 2.1
O=CCSCCl + O = O=CCSCO + Cl: exchange of chlorine for hydroxyl, 3.0
O=CCSCCl + CO = COC(O)CSCCl: addition of methanol to the carbonyl group, -12.8
O=CCSCCl + OO = O=C(O)CSCCl + O: oxidation of the C(=O)-H group with hydrogen peroxide, -87.3
O=CCSCCl + O = OC(O)CSCCl: hydration of the carbonyl group, -9.4
O=CCSCCl + C#N = N#CC(O)CSCCl: addition of hydrogen cyanide to the carbonyl group, -13.9
O=CCSCCl + ClCl = O=CCSC(Cl)Cl + Cl: chlorination of a saturated carbon, -23.6
O=CCSCCl + NO = ON=CCSCCl + O: oxime formation, -13.7
O=CCSCO + OO = O=CCS(=O)CO + O: oxidation of the sulfur atom with hydrogen peroxide, -49.9
O=CCSCO = O=CCSC=O + [H][H]: loss of hydrogen from the alcohol, 12.3
O=CCSCO + CN = CN=CCSCO + O: imine formation with methylamine, -7.0
O=CCSCO + CO = COC(O)CSCO: addition of methanol to the carbonyl group, -11.2
O=CCSCO + NO = OCSCC=NO + O: oxime formation, -13.3
O=CCSCO + C = C=O + CCSCO: exchange of groups with methane, 10.4
O=CCSCO + ClCl = O=CCSC(O)Cl + Cl: chlorination of a saturated carbon, -31.8
O=CCSCO + ClCl = O=CC(Cl)SCO + Cl: chlorination of a saturated carbon, -25.3
O=CCSCS + ClCl = O=CC(Cl)SCS + Cl: chlorination of a saturated carbon, -25.5
O=CCSCS + CO = COC(O)CSCS: addition of methanol to the carbonyl group, -12.7
O=CCSCS + OO = O=CCS(=O)CS + O: oxidation of the sulfur atom with hydrogen peroxide, -50.6
O=CCSCS + ClCl = O=CCSC(S)Cl + Cl: chlorination of a saturated carbon, -25.4
O=CCSCS + O = OC(O)CSCS: hydration of the carbonyl group, -9.2
O=CCSCS + C#N = N#CC(O)CSCS: addition of hydrogen cyanide to the carbonyl group, -12.6
O=CCSCS + CN = CN=CCSCS + O: imine formation with methylamine, -6.3
O=CCSCS + C = C=O + CCSCS: exchange of groups with methane, 10.5
O=[N+]([O-])CSCBr + 3 [H][H] = NCSCBr + 2 O: reduction of the nitro group with hydrogen, -107.4
O=[N+]([O-])CSCBr + ClCl = O=[N+]([O-])CSC(Cl)Br + Cl: chlorination of a saturated carbon, -23.1
O=[N+]([O-])CSCBr + N = NCSC[N+](=O)[O-] + Br: exchange of bromine for amino, 1.3
O=[N+]([O-])CSCBr + ClCl = O=[N+]([O-])C(Cl)SCBr + Cl: chlorination of a saturated carbon, -20.4
O=[N+]([O-])CSCBr + OO = O=[N+]([O-])CS(=O)CBr + O: oxidation of the sulfur atom with hydrogen peroxide, -45.6
O=[N+]([O-])CSCBr + Cl = O=[N+]([O-])CSCCl + Br: exchange of bromine for chlorine, 2.4
O=[N+]([O-])CSCC1CC1 + 3 [H][H] = NCSCC1CC1 + 2 O: reduction of the nitro group with hydrogen, -105.3
O=[N+]([O-])CSCC1CC1 + ClCl = O=[N+]([O-])CSC(Cl)C1CC1 + Cl: chlorination of a saturated carbon, -29.0
O=[N+]([O-])CSCC1CC1 + [H][H] = CC(C)CSC[N+](=O)[O-]: opening of the three-membered ring with hydrogen, -37.0
O=[N+]([O-])CSCC1CC1 + [H][H] = CCCCSC[N+](=O)[O-]: opening of the three-membered ring with hydrogen, -35.2
O=[N+]([O-])CSCC1CC1 + C = CC1CC1 + CSC[N+](=O)[O-]: exchange of groups with methane, 4.8
O=[N+]([O-])CSCC1CC1 + OO = O=[N+]([O-])CS(=O)CC1CC1 + O: oxidation of the sulfur atom with hydrogen peroxide, -47.1
O=[N+]([O-])CSCC1CC1 + ClCl = O=[N+]([O-])CSCC1(Cl)CC1 + Cl: chlorination of a saturated carbon, -28.2
O=[N+]([O-])CSCCO + 3 [H][H] = NCSCCO + 2 O: reduction of the nitro group with hydrogen, -108.5
O=[N+]([O-])CSCCO = C=CSC[N+](=O)[O-] + O: loss of water, 10.6
O=[N+]([O-])CSCCO + C = CCSC[N+](=O)[O-] + CO: exchange of groups with methane, 6.6
O=[N+]([O-])CSCCO + OO = O=[N+]([O-])CS(=O)CCO + O: oxidation of the sulfur atom with hydrogen peroxide, -47.4
O=[N+]([O-])CSCCO + ClCl = O=[N+]([O-])C(Cl)SCCO + Cl: chlorination of a saturated carbon, -22.1
O=[N+]([O-])CSCCO + C = CCO + CSC[N+](=O)[O-]: exchange of groups with methane, 4.4
O=[N+]([O-])CSCCO + ClCl = O=[N+]([O-])CSC(Cl)CO + Cl: chlorination of a saturated carbon, -28.1
O=[N+]([O-])CSCCO = O=CCSC[N+](=O)[O-] + [H][H]: loss of hydrogen from the alcohol, 19.1
O=[N+]([O-])CSCCl + O = O=[N+]([O-])CSCO + Cl: exchange of chlorine for hydroxyl, 2.3
O=[N+]([O-])CSCCl + ClCl = O=[N+]([O-])C(Cl)SCCl + Cl: chlorination of a saturated carbon, -20.4
O=[N+]([O-])CSCCl + OO = O=[N+]([O-])CS(=O)CCl + O: oxidation of the sulfur atom with hydrogen peroxide, -45.4
O=[N+]([O-])CSCCl + ClCl = O=[N+]([O-])CSC(Cl)Cl + Cl: chlorination of a saturated carbon, -23.6
O=[N+]([O-])CSCCl + 3 [H][H] = NCSCCl + 2 O: reduction of the nitro group with hydrogen, -107.4
O=[N+]([O-])CSCS + 3 [H][H] = NCSCS + 2 O: reduction of the nitro group with hydrogen, -105.2
O=[N+]([O-])CSCS + ClCl = O=[N+]([O-])CSC(S)Cl + Cl: chlorination of a saturated carbon, -25.4
O=[N+]([O-])CSCS + ClCl = O=[N+]([O-])C(Cl)SCS + Cl: chlorination of a saturated carbon, -21.6
O=[N+]([O-])CSCS + OO = O=[N+]([O-])CS(=O)CS + O: oxidation of the sulfur atom with hydrogen peroxide, -48.3